## Isomers (computed, gas phase, 298.15 K)

### C4H7ClFNO (±0.18 kcal/mol)

isomer	ΔH relative to the lowest isomer listed (kcal/mol)
O/N=C(\CCl)CCF	1.9
O/N=C(/CCl)CCF	0.0

### C3H8ClNO4S2 (±0.5 kcal/mol)

isomer	ΔH relative to the lowest isomer listed (kcal/mol)
CS(=O)(=O)CNS(=O)(=O)CCl	4.2
CS(=O)(=O)CS(=O)(=O)NCCl	0.0

### C9H6ClN (±0.2 kcal/mol)

isomer	ΔH relative to the lowest isomer listed (kcal/mol)
N#C/C=C\c1ccc(Cl)cc1	0.3
N#C/C=C/c1ccc(Cl)cc1	0.0

### C7H12O3 (±0.2 kcal/mol)

isomer	ΔH relative to the lowest isomer listed (kcal/mol)
CC/C(O)=C\C(=O)CCO	9.4
CC/C(O)=C/C(=O)CCO	0.0

### C10H8N4O3 (±0.3 kcal/mol)

isomer	ΔH relative to the lowest isomer listed (kcal/mol)
Nc1c(C(=O)O)nc2cccnc2c1/C=N\O	5.1
Nc1c(C(=O)O)nc2cccnc2c1/C=N/O	0.0

### C15H19BN2O4S (±0.3 kcal/mol)

isomer	ΔH relative to the lowest isomer listed (kcal/mol)
O=C(N[C@@H]1CC[C@@H]2S[C@@H]2C1)[C@@]1(B(O)O)Cc2cnccc2CO1	0.7
O=C(N[C@@H]1CC[C@@H]2S[C@@H]2C1)[C@]1(B(O)O)Cc2cnccc2CO1	0.0

### C14H23N5O (±0.3 kcal/mol)

isomer	ΔH relative to the lowest isomer listed (kcal/mol)
C1CC[C@@H]2OC[C@@H]3NC[C@H](Cc4nn[nH]n4)C[C@@H]3[C@@H]2C1	3.8
C1CC[C@@H]2OC[C@@H]3NC[C@@H](Cc4nn[nH]n4)C[C@@H]3[C@H]2C1	1.8
C1CC[C@@H]2OC[C@@H]3NC[C@H](Cc4nn[nH]n4)C[C@H]3[C@@H]2C1	1.5
C1CC[C@@H]2OC[C@@H]3NC[C@@H](Cc4nn[nH]n4)C[C@H]3[C@H]2C1	0.0

### C13H28ClN5OS (±0.3 kcal/mol)

isomer	ΔH relative to the lowest isomer listed (kcal/mol)
CN(C)C[C@@H](N)OCN(N)[C@H]1C[C@@H](N[C@@H]2SCC[C@@H]2Cl)C1	1.8
CN(C)C[C@@H](N)OCN(N)[C@H]1C[C@@H](N[C@H]2SCC[C@@H]2Cl)C1	0.8
CN(C)C[C@@H](N)OCN(N)[C@H]1C[C@@H](N[C@H]2SCC[C@H]2Cl)C1	0.6
CN(C)C[C@@H](N)OCN(N)[C@H]1C[C@@H](N[C@@H]2SCC[C@H]2Cl)C1	0.0